Distorted molecules, computed positions (Å), relaxed positions (Å), forces (eV/Å, ±0.009) and work on the way back, half of force times distance (eV). Atoms in the order of the SMILES, hydrogens last

**C[S@@](=O)/N=C/C=C\[Si](C)(C)C**

{"atoms": ["C", "S", "O", "N", "C", "C", "C", "Si", "C", "C", "C", "H", "H", "H", "H", "H", "H", "H", "H", "H", "H", "H", "H", "H", "H", "H"],
 "positions": [[2.92, -3.29, -1.11], [1.92, -3.12, 0.35], [2.48, -1.9, 1.03], [0.48, -2.65, -0.52], [0.06, -1.55, -0.35], [-1.16, -1.09, -0.94], [-1.62, 0.07, -0.83], [-1.04, 1.5, 0.36], [-2.11, 2.89, -0.02], [-1.14, 0.91, 2.12], [0.66, 1.89, -0.08], [3.98, -3.57, -0.74], [2.54, -4.08, -1.76], [3.05, -2.35, -1.61], [0.53, -0.85, 0.4], [-1.55, -1.78, -1.72], [-2.56, 0.32, -1.36], [-3.17, 2.78, 0.29], [-2.1, 3.29, -0.91], [-1.83, 3.85, 0.63], [-2.19, 0.6, 2.38], [-0.47, 0.09, 2.3], [-0.9, 1.69, 2.68], [0.96, 2.79, 0.57], [0.82, 2.14, -1.14], [1.35, 1.15, 0.12]],
 "relaxed_positions": [[2.98, -3.29, -1.09], [1.92, -3.09, 0.34], [2.41, -1.9, 1.06], [0.55, -2.71, -0.6], [0.05, -1.56, -0.34], [-1.14, -1.09, -1.03], [-1.66, 0.14, -0.82], [-1.03, 1.49, 0.33], [-2.15, 2.96, 0.04], [-1.16, 0.93, 2.1], [0.73, 1.96, -0.09], [3.96, -3.57, -0.72], [2.57, -4.06, -1.73], [3.03, -2.33, -1.6], [0.52, -0.91, 0.4], [-1.59, -1.79, -1.73], [-2.55, 0.37, -1.41], [-3.19, 2.71, 0.25], [-2.09, 3.3, -0.99], [-1.87, 3.79, 0.69], [-2.18, 0.64, 2.35], [-0.5, 0.08, 2.31], [-0.87, 1.74, 2.78], [1.03, 2.82, 0.5], [0.82, 2.22, -1.14], [1.43, 1.15, 0.13]],
 "forces": [[2.31, -1.08, 0.81], [-0.09, 2.02, 0.3], [-0.46, -1.2, -0.38], [2.96, -6.74, -1.22], [-1.29, 6.17, 3.09], [1.34, -5.6, -2.97], [-3.13, 6.55, 1.53], [-0.63, -2.42, -1.01], [-1.35, 1.58, 6.53], [-2.5, -2.63, -2.19], [0.5, 3.32, 0.25], [-1.82, 0.23, -0.49], [-0.11, 0.01, -0.1], [-0.4, 0.6, -0.29], [-0.08, -0.52, -0.65], [0.01, 0.25, 0.8], [0.74, -0.25, 0.12], [0.57, -0.37, -0.3], [0.17, 1.62, -5.3], [-0.14, -1.86, -0.83], [1.05, 0.22, -0.25], [0.3, -0.42, 0.11], [1.07, 3.16, 2.74], [-0.2, -1.17, -1.15], [-0.26, 0.26, 0.19], [1.43, -1.72, 0.68]],
 "work": [[0.08], [0.03], [0.01], [0.35], [-0.01], [0.15], [0.3], [0.02], [0.28], [0.02], [0.13], [0.01], [0.0], [0.01], [0.02], [-0.01], [-0.01], [0.01], [0.22], [0.03], [0.01], [0.0], [0.23], [0.02], [0.01], [0.06]]}

Sum of the work: 1.99 eV. Energy above the relaxed shape: 1.89 eV

**C[S@@](=O)C[C@H]([SiH3])Br**

{"atoms": ["C", "S", "O", "C", "C", "Si", "Br", "H", "H", "H", "H", "H", "H", "H", "H", "H"],
 "positions": [[-2.31, 0.57, 1.09], [-1.29, 0.39, -0.36], [-0.61, 1.52, -0.71], [-0.12, -0.67, 0.52], [1.15, -1.08, -0.41], [1.97, 0.39, -1.3], [0.5, -2.39, -1.74], [-1.59, 1.1, 1.97], [-3.24, 1.37, 0.84], [-2.76, -0.33, 1.61], [0.24, -0.09, 1.42], [-0.6, -1.61, 0.86], [1.95, -1.51, 0.2], [1.16, 0.91, -2.39], [2.27, 1.49, -0.35], [3.2, -0.14, -1.75]],
 "relaxed_positions": [[-2.34, 0.61, 1.16], [-1.33, 0.29, -0.28], [-0.64, 1.56, -0.62], [-0.07, -0.67, 0.58], [1.1, -0.98, -0.33], [1.97, 0.42, -1.28], [0.58, -2.33, -1.65], [-1.73, 1.08, 1.93], [-3.13, 1.28, 0.85], [-2.77, -0.33, 1.52], [0.28, -0.04, 1.4], [-0.52, -1.58, 0.98], [1.87, -1.49, 0.26], [1.23, 0.83, -2.48], [2.24, 1.54, -0.36], [3.26, -0.18, -1.68]],
 "forces": [[-1.17, 3.83, 2.95], [-3.93, -8.07, 1.33], [3.59, 6.95, -1.3], [1.81, -0.92, -0.06], [-1.52, 1.18, 0.98], [-0.91, 0.49, 0.36], [0.42, 0.28, 0.41], [-1.96, -1.11, -2.26], [2.68, -2.21, 0.65], [0.59, 0.51, -1.13], [-0.17, -0.44, -0.86], [0.03, 0.57, -0.16], [-0.59, -0.34, -0.19], [0.04, -0.07, -0.3], [-0.05, -0.17, 0.1], [1.15, -0.47, -0.54]],
 "work": [[0.2], [0.54], [0.03], [0.04], [0.14], [0.01], [0.04], [0.19], [0.25], [0.05], [-0.01], [0.0], [0.01], [0.02], [0.0], [0.02]]}

Sum of the work: 1.53 eV. Energy above the relaxed shape: 1.57 eV

**N#CC/C=C(/c1ccc(Cl)cc1)C1CC1**

{"atoms": ["N", "C", "C", "C", "C", "C", "C", "C", "C", "Cl", "C", "C", "C", "C", "C", "H", "H", "H", "H", "H", "H", "H", "H", "H", "H", "H", "H"],
 "positions": [[-2.92, 2.46, 2.86], [-2.59, 2.39, 1.61], [-2.22, 2.16, 0.39], [-0.81, 1.52, 0.17], [-0.36, 0.3, -0.16], [1.0, 0.05, -0.3], [1.97, 0.65, 0.59], [3.39, 0.18, 0.45], [3.74, -0.7, -0.45], [5.46, -1.03, -0.5], [2.85, -1.12, -1.44], [1.56, -0.87, -1.32], [-1.42, -0.47, -0.62], [-1.33, -2.05, -0.23], [-2.44, -1.03, 0.42], [-2.43, 3.07, -0.23], [-2.91, 1.37, -0.13], [0.02, 2.32, 0.56], [1.55, 1.06, 1.58], [4.04, 0.62, 1.33], [3.2, -1.82, -2.14], [0.82, -1.22, -2.09], [-1.81, -0.4, -1.71], [-1.43, -2.81, -0.81], [-0.51, -2.1, 0.59], [-2.47, -0.74, 1.26], [-3.56, -1.29, -0.05]],
 "relaxed_positions": [[-2.91, 2.46, 2.85], [-2.62, 2.3, 1.75], [-2.23, 2.07, 0.35], [-0.81, 1.6, 0.25], [-0.43, 0.39, -0.19], [1.01, 0.04, -0.26], [1.93, 0.52, 0.68], [3.28, 0.21, 0.58], [3.72, -0.59, -0.46], [5.4, -0.98, -0.59], [2.83, -1.09, -1.41], [1.48, -0.78, -1.29], [-1.42, -0.63, -0.65], [-1.32, -2.04, -0.14], [-2.45, -1.17, 0.32], [-2.35, 3.02, -0.19], [-2.91, 1.35, -0.09], [-0.05, 2.32, 0.55], [1.58, 1.11, 1.51], [3.98, 0.57, 1.32], [3.19, -1.71, -2.21], [0.78, -1.17, -2.02], [-1.75, -0.52, -1.68], [-1.53, -2.84, -0.83], [-0.53, -2.25, 0.57], [-2.41, -0.8, 1.33], [-3.44, -1.38, -0.06]],
 "forces": [[2.59, -0.4, -9.85], [-4.61, 1.35, 17.88], [1.33, -3.62, -9.98], [2.65, 5.31, 3.0], [-2.15, 3.37, -0.01], [5.55, -1.0, 0.04], [0.07, -2.83, -0.34], [-3.19, 4.75, 5.69], [2.24, -0.45, -1.71], [-0.28, -0.53, -0.36], [1.71, -1.11, 0.68], [-4.82, 2.12, 0.11], [-3.43, -6.5, -2.31], [1.38, 8.43, 7.04], [-1.64, -6.06, -15.24], [0.8, -0.53, 0.13], [0.55, 1.34, 1.07], [-1.85, -1.9, -1.18], [1.08, -0.06, -1.62], [-0.88, -1.26, -2.25], [0.38, -0.57, -1.05], [0.97, 0.11, 0.96], [0.65, 0.32, 1.99], [-1.28, -4.23, -3.49], [-1.13, -0.52, -1.64], [0.25, 3.41, 11.11], [3.06, 1.07, 1.32]],
 "work": [[0.06], [1.26], [0.36], [0.33], [0.23], [0.03], [0.17], [0.62], [-0.04], [0.01], [-0.02], [0.29], [0.55], [0.37], [1.19], [0.05], [0.01], [0.07], [0.07], [0.07], [0.0], [0.02], [0.03], [0.16], [0.07], [0.29], [0.13]]}

Sum of the work: 6.38 eV. Energy above the relaxed shape: 6.42 eV

**COCC/C=C/Oc1ccccc1**

{"atoms": ["C", "O", "C", "C", "C", "C", "O", "C", "C", "C", "C", "C", "C", "H", "H", "H", "H", "H", "H", "H", "H", "H", "H", "H", "H", "H", "H"],
 "positions": [[1.49, -3.23, 0.92], [0.6, -2.61, 0.88], [0.17, -2.57, 2.24], [-1.1, -1.54, 2.18], [-0.65, -0.12, 2.04], [-1.06, 0.52, 0.8], [-0.78, 1.69, 0.52], [-0.48, 2.07, -0.85], [-0.54, 3.28, -1.36], [-0.26, 3.61, -2.58], [0.39, 2.66, -3.39], [0.46, 1.34, -2.77], [0.09, 0.99, -1.49], [1.67, -3.37, -0.21], [2.34, -2.99, 1.45], [1.5, -4.4, 1.17], [-0.31, -3.36, 2.68], [1.06, -2.1, 2.82], [-1.49, -1.45, 3.38], [-1.94, -1.91, 1.61], [-0.03, 0.43, 2.57], [-1.72, 0.12, 0.29], [-0.92, 4.03, -0.39], [-0.27, 4.64, -2.84], [0.48, 2.96, -4.24], [0.68, 0.59, -3.64], [0.16, 0.16, -1.33]],
 "relaxed_positions": [[1.58, -3.43, 0.77], [0.47, -2.59, 0.9], [0.08, -2.45, 2.25], [-1.07, -1.47, 2.33], [-0.66, -0.08, 1.95], [-1.07, 0.51, 0.83], [-0.73, 1.8, 0.54], [-0.4, 2.06, -0.77], [-0.51, 3.38, -1.18], [-0.16, 3.72, -2.48], [0.29, 2.75, -3.37], [0.4, 1.43, -2.94], [0.07, 1.08, -1.63], [1.81, -3.51, -0.29], [2.45, -3.03, 1.29], [1.37, -4.43, 1.16], [-0.21, -3.42, 2.66], [0.93, -2.09, 2.85], [-1.46, -1.49, 3.35], [-1.87, -1.82, 1.67], [0.02, 0.46, 2.61], [-1.72, 0.02, 0.11], [-0.87, 4.12, -0.48], [-0.25, 4.75, -2.81], [0.56, 3.01, -4.38], [0.76, 0.67, -3.62], [0.18, 0.06, -1.29]],
 "forces": [[21.74, -19.07, -6.3], [-23.38, 14.25, 3.6], [-2.03, 7.13, -0.19], [1.86, 1.01, 6.11], [-4.78, -0.95, -8.7], [5.23, -3.18, 9.68], [1.55, 8.42, -1.88], [0.85, -6.25, 3.56], [-3.42, 4.21, 7.94], [2.6, 0.6, -3.18], [-3.23, -3.93, 12.13], [0.87, 0.32, -5.75], [-1.2, 17.57, -6.59], [1.99, -0.32, 0.67], [2.58, 1.48, 1.35], [-1.04, 1.08, 0.25], [-0.03, -3.18, 0.4], [-1.74, -0.99, -0.6], [0.57, -1.04, -2.88], [0.12, 0.13, -0.47], [3.13, 1.94, 3.27], [-5.99, -4.42, -5.18], [0.88, -1.59, -3.32], [-0.36, 0.76, -0.59], [2.0, 2.18, -10.26], [0.08, 0.73, 2.37], [1.14, -16.87, 4.58]],
 "work": [[3.36], [1.7], [0.52], [0.52], [0.4], [0.13], [0.48], [0.21], [0.87], [0.0], [0.11], [0.48], [1.26], [0.13], [0.0], [0.05], [0.09], [0.1], [0.07], [0.0], [0.17], [0.69], [0.1], [0.03], [0.85], [0.06], [0.95]]}

Sum of the work: 13.33 eV. Energy above the relaxed shape: 11.89 eV